Calculated conformers (gas phase, atoms numbered as in the SMILES, hydrogens last, machine-learned potential, ±0.1 kcal/mol)

NC[C@H](CF)c1ccc(C(F)(F)F)cc1:

| conformer | shape | relative energy (kcal/mol) |
| --- | --- | --- |
| 1 | H16-N1-C2-C3 -69°; N1-C2-C3-C4 -174°; C2-C3-C4-F5 60°; C2-C3-C6-C7 -119°; C8-C9-C10-F11 -150° | 0.00 |
| 2 | H16-N1-C2-C3 83°; N1-C2-C3-C4 -54°; C2-C3-C4-F5 -51°; C2-C3-C6-C7 -110°; C8-C9-C10-F11 -30° | 0.24 |
| 3 | H16-N1-C2-C3 -83°; N1-C2-C3-C4 47°; C2-C3-C4-F5 52°; C2-C3-C6-C7 -122°; C8-C9-C10-F11 -151° | 0.28 |
| 4 | H16-N1-C2-C3 -65°; N1-C2-C3-C4 -173°; C2-C3-C4-F5 175°; C2-C3-C6-C7 -119°; C8-C9-C10-F11 -29° | 0.82 |
| 5 | H16-N1-C2-C3 65°; N1-C2-C3-C4 -79°; C2-C3-C4-F5 57°; C2-C3-C6-C7 -123°; C8-C9-C10-F11 -90° | 1.16 |

COc1ccc([C@H]2COC(=O)[C@H]2C(C)=O)cc1:

| conformer | shape | relative energy (kcal/mol) |
| --- | --- | --- |
| 1 | C1-O2-C3-C4 180°; C5-C6-C7-C8 -28°; C10-C12-C13-C14 22° | 0.00 |
| 2 | C1-O2-C3-C4 0°; C5-C6-C7-C8 -28°; C10-C12-C13-C14 22° | 0.03 |
| 3 | C1-O2-C3-C4 -179°; C5-C6-C7-C8 141°; C10-C12-C13-C14 -144° | 0.30 |